Bond strengths (calculated, isolated molecules, 298.15 K, ±0.5 kcal/mol)

NC(=O)CCCCCF

| bond | radicals formed | bond dissociation enthalpy (kcal/mol) |
| --- | --- | --- |
| C-N | amino radical ([NH2]) + O=[C]CCCCCF | 98.1 |
| C-C | N[C]=O + [CH2]CCCCF | 87.2 |
| C-C | [CH2]C(N)=O + [CH2]CCCF | 86.0 |
| C-C | [CH2]CC(N)=O + [CH2]CCF | 89.2 |
| C-C | [CH2]CCC(N)=O + [CH2]CF | 90.1 |
| C-C | [CH2]CCCC(N)=O + [CH2]F | 91.7 |
| C-F | [CH2]CCCCC(N)=O + fluorine atom ([F]) | 112.9 |
| N-H | [NH]C(=O)CCCCCF + hydrogen atom ([H]) | 111.7 |
| C-H | NC(=O)[CH]CCCCF + hydrogen atom ([H]) | 93.7 |
| C-H | NC(=O)C[CH]CCCF + hydrogen atom ([H]) | 97.3 |
| C-H | NC(=O)CC[CH]CCF + hydrogen atom ([H]) | 99.1 |
| C-H | NC(=O)CCC[CH]CF + hydrogen atom ([H]) | 98.9 |
| C-H | NC(=O)CCCC[CH]F + hydrogen atom ([H]) | 99.0 |

NC(=O)CCCCCS

| bond | radicals formed | bond dissociation enthalpy (kcal/mol) |
| --- | --- | --- |
| C-N | amino radical ([NH2]) + O=[C]CCCCCS | 98.3 |
| C-C | N[C]=O + [CH2]CCCCS | 87.5 |
| C-C | [CH2]C(N)=O + [CH2]CCCS | 86.3 |
| C-C | [CH2]CC(N)=O + [CH2]CCS | 89.3 |
| C-C | [CH2]CCC(N)=O + [CH2]CS | 88.5 |
| C-C | [CH2]CCCC(N)=O + [CH2]S | 83.3 |
| C-S | [CH2]CCCCC(N)=O + sulfanyl radical ([SH]) | 74.7 |
| N-H | [NH]C(=O)CCCCCS + hydrogen atom ([H]) | 111.1 |
| C-H | NC(=O)[CH]CCCCS + hydrogen atom ([H]) | 93.6 |
| C-H | NC(=O)C[CH]CCCS + hydrogen atom ([H]) | 99.0 |
| C-H | NC(=O)CC[CH]CCS + hydrogen atom ([H]) | 98.4 |
| C-H | NC(=O)CCC[CH]CS + hydrogen atom ([H]) | 96.8 |
| C-H | NC(=O)CCCC[CH]S + hydrogen atom ([H]) | 93.7 |
| S-H | NC(=O)CCCCC[S] + hydrogen atom ([H]) | 86.5 |

NCCCCCCBr

| bond | radicals formed | bond dissociation enthalpy (kcal/mol) |
| --- | --- | --- |
| C-N | amino radical ([NH2]) + [CH2]CCCCCBr | 85.4 |
| C-C | [CH2]N + [CH2]CCCCBr | 81.9 |
| C-C | [CH2]CN + [CH2]CCCBr | 89.0 |
| C-C | [CH2]CCN + [CH2]CCBr | 89.2 |
| C-C | [CH2]CCCN + [CH2]CBr | 87.3 |
| C-C | [CH2]CCCCN + [CH2]Br | 90.0 |
| C-Br | [CH2]CCCCCN + bromine atom ([Br]) | 71.9 |
| N-H | [NH]CCCCCCBr + hydrogen atom ([H]) | 99.8 |
| C-H | N[CH]CCCCCBr + hydrogen atom ([H]) | 92.5 |
| C-H | NC[CH]CCCCBr + hydrogen atom ([H]) | 99.5 |
| C-H | NCC[CH]CCCBr + hydrogen atom ([H]) | 97.9 |
| C-H | NCCC[CH]CCBr + hydrogen atom ([H]) | 98.5 |
| C-H | NCCCC[CH]CBr + hydrogen atom ([H]) | 96.1 |
| C-H | NCCCCC[CH]Br + hydrogen atom ([H]) | 98.7 |

NCCCCCCC1CC1

| bond | radicals formed | bond dissociation enthalpy (kcal/mol) |
| --- | --- | --- |
| C-N | amino radical ([NH2]) + [CH2]CCCCCC1CC1 | 85.2 |
| C-C | [CH2]N + [CH2]CCCCC1CC1 | 81.1 |
| C-C | [CH2]CN + [CH2]CCCC1CC1 | 88.4 |
| C-C | [CH2]CCN + [CH2]CCC1CC1 | 88.1 |
| C-C | [CH2]CCCN + [CH2]CC1CC1 | 88.3 |
| C-C | [CH2]CCCCN + [CH2]C1CC1 | 85.6 |
| C-C | [CH2]CCCCCN + [CH]1CC1 | 98.0 |
| N-H | [NH]CCCCCCC1CC1 + hydrogen atom ([H]) | 99.2 |
| C-H | N[CH]CCCCCC1CC1 + hydrogen atom ([H]) | 92.0 |
| C-H | NC[CH]CCCCC1CC1 + hydrogen atom ([H]) | 98.7 |
| C-H | NCC[CH]CCCC1CC1 + hydrogen atom ([H]) | 98.7 |
| C-H | NCCC[CH]CCC1CC1 + hydrogen atom ([H]) | 98.6 |
| C-H | NCCCC[CH]CC1CC1 + hydrogen atom ([H]) | 98.6 |
| C-H | NCCCCC[CH]C1CC1 + hydrogen atom ([H]) | 96.6 |
| C-H | NCCCCCC[C]1CC1 + hydrogen atom ([H]) | 105.9 |
| C-H | NCCCCCCC1[CH]C1 + hydrogen atom ([H]) | 108.8 |

NCCCCCCCN

| bond | radicals formed | bond dissociation enthalpy (kcal/mol) |
| --- | --- | --- |
| C-N | amino radical ([NH2]) + [CH2]CCCCCCN | 85.1 |
| C-C | [CH2]N + [CH2]CCCCCN | 81.9 |
| C-C | [CH2]CN + [CH2]CCCCN | 88.9 |
| C-C | [CH2]CCN + [CH2]CCCN | 88.6 |
| N-H | [NH]CCCCCCCN + hydrogen atom ([H]) | 99.9 |
| C-H | N[CH]CCCCCCN + hydrogen atom ([H]) | 92.5 |
| C-H | NC[CH]CCCCCN + hydrogen atom ([H]) | 99.2 |
| C-H | NCC[CH]CCCCN + hydrogen atom ([H]) | 98.6 |
| C-H | NCCC[CH]CCCN + hydrogen atom ([H]) | 98.8 |

NCCCCCCCc1ccccc1

| bond | radicals formed | bond dissociation enthalpy (kcal/mol) |
| --- | --- | --- |
| C-N | amino radical ([NH2]) + [CH2]CCCCCCc1ccccc1 | 85.5 |
| C-C | [CH2]N + [CH2]CCCCCc1ccccc1 | 82.0 |
| C-C | [CH2]CN + [CH2]CCCCc1ccccc1 | 89.3 |
| C-C | [CH2]CCN + [CH2]CCCc1ccccc1 | 88.8 |
| C-C | [CH2]CCCN + [CH2]CCc1ccccc1 | 89.3 |
| C-C | [CH2]CCCCN + [CH2]Cc1ccccc1 | 89.8 |
| C-C | [CH2]CCCCCN + benzyl radical ([CH2]c1ccccc1) | 77.9 |
| C-C | [CH2]CCCCCCN + phenyl radical ([c]1ccccc1) | 103.0 |
| N-H | [NH]CCCCCCCc1ccccc1 + hydrogen atom ([H]) | 99.9 |
| C-H | N[CH]CCCCCCc1ccccc1 + hydrogen atom ([H]) | 91.7 |
| C-H | NC[CH]CCCCCc1ccccc1 + hydrogen atom ([H]) | 98.1 |
| C-H | NCC[CH]CCCCc1ccccc1 + hydrogen atom ([H]) | 97.8 |
| C-H | NCCC[CH]CCCc1ccccc1 + hydrogen atom ([H]) | 98.2 |
| C-H | NCCCC[CH]CCc1ccccc1 + hydrogen atom ([H]) | 96.8 |
| C-H | NCCCCC[CH]Cc1ccccc1 + hydrogen atom ([H]) | 97.0 |
| C-H | NCCCCCC[CH]c1ccccc1 + hydrogen atom ([H]) | 88.4 |
| C-H | NCCCCCCCc1[c]cccc1 + hydrogen atom ([H]) | 112.6 |
| C-H | NCCCCCCCc1c[c]ccc1 + hydrogen atom ([H]) | 112.6 |
| C-H | NCCCCCCCc1cc[c]cc1 + hydrogen atom ([H]) | 112.9 |

NCCCCCC[N+](=O)[O-]

| bond | radicals formed | bond dissociation enthalpy (kcal/mol) |
| --- | --- | --- |
| C-N | amino radical ([NH2]) + [CH2]CCCCC[N+](=O)[O-] | 85.3 |
| C-C | [CH2]N + [CH2]CCCC[N+](=O)[O-] | 82.3 |
| C-C | [CH2]CN + [CH2]CCC[N+](=O)[O-] | 89.2 |
| C-C | [CH2]CCN + [CH2]CC[N+](=O)[O-] | 89.4 |
| C-C | [CH2]CCCN + [CH2]C[N+](=O)[O-] | 90.9 |
| C-C | [CH2]CCCCN + [CH2][N+](=O)[O-] | 91.1 |
| N-H | [NH]CCCCCC[N+](=O)[O-] + hydrogen atom ([H]) | 99.6 |
| C-H | N[CH]CCCCC[N+](=O)[O-] + hydrogen atom ([H]) | 92.2 |
| C-H | NC[CH]CCCC[N+](=O)[O-] + hydrogen atom ([H]) | 98.5 |
| C-H | NCC[CH]CCC[N+](=O)[O-] + hydrogen atom ([H]) | 97.5 |
| C-H | NCCC[CH]CC[N+](=O)[O-] + hydrogen atom ([H]) | 99.0 |
| C-H | NCCCC[CH]C[N+](=O)[O-] + hydrogen atom ([H]) | 98.9 |
| C-H | NCCCCC[CH][N+](=O)[O-] + hydrogen atom ([H]) | 96.3 |
| C-N | [CH2]CCCCCN + O=[N+][O-] | 62.8 |

O=C(O)CCCCCC(=O)O

| bond | radicals formed | bond dissociation enthalpy (kcal/mol) |
| --- | --- | --- |
| C-O | O=[C]CCCCCC(=O)O + hydroxyl radical ([OH]) | 109.0 |
| C-C | O=[C]O + [CH2]CCCCC(=O)O | 92.8 |
| C-C | [CH2]C(=O)O + [CH2]CCCC(=O)O | 85.7 |
| C-C | [CH2]CC(=O)O + [CH2]CCC(=O)O | 89.1 |
| O-H | [O]C(=O)CCCCCC(=O)O + hydrogen atom ([H]) | 109.3 |
| C-H | O=C(O)[CH]CCCCC(=O)O + hydrogen atom ([H]) | 93.5 |
| C-H | O=C(O)C[CH]CCCC(=O)O + hydrogen atom ([H]) | 97.1 |
| C-H | O=C(O)CC[CH]CCC(=O)O + hydrogen atom ([H]) | 97.8 |